Calculated geometry (gas phase, Å, at the energy minimum)

32
C10H18O4
H 2.9641 2.1198 -1.6796
C -1.7901 -1.3856 0.7959
C -3.3080 -1.3314 0.7299
C 0.8698 -1.4808 -0.4912
H 4.0018 2.0739 -0.2331
H 0.7047 -0.2499 1.2535
H 3.4158 4.3080 -0.2520
H -3.7257 -2.2313 1.1800
C -1.1585 -0.1446 0.1738
C 0.3629 -0.2170 0.2160
H -1.4782 -0.0507 -0.8682
H -1.6199 -2.6440 -0.9363
O 2.2246 1.2062 0.0336
H 0.5877 -3.6139 -0.3962
C 2.5429 3.6558 -0.2319
H 0.5976 -1.4223 -1.5491
C 0.2440 -2.7231 0.1307
H -1.4897 0.7558 0.6950
H -1.5080 -1.4264 1.8540
H 2.1651 3.6404 0.7966
H -3.6794 0.5629 0.9762
O 0.4549 1.6807 -1.2671
H 1.9575 -1.5262 -0.4329
H -1.7089 -3.5305 0.5780
O -3.8689 -0.2469 1.4520
H 0.9721 3.5238 -1.3338
C 0.9870 0.9947 -0.4225
C 2.9947 2.2531 -0.5988
H 0.5836 -2.8148 1.1662
C -1.2780 -2.6460 0.1044
O 1.6103 4.2160 -1.1249
H -3.6276 -1.3057 -0.3182

Structure: O=C(OCCO)[C@@H]1CCC[C@H](CO)C1

27
C11H13NO2
H -1.8646 -0.0683 -1.6581
H 0.8929 -3.4704 -0.7325
O 0.5507 -1.4929 1.0322
C 1.1815 -2.6277 -1.3588
H 0.3782 -0.7133 -1.9437
O -0.8835 2.7851 1.4604
C 0.0951 -1.5586 -1.3135
H -0.8338 -1.9553 -1.7254
H 1.5083 0.9194 2.6735
C -1.2600 0.3903 1.6424
C 1.1934 3.1113 2.2123
C 0.0933 3.7042 1.6906
H 2.1078 3.6034 2.4910
N -1.1381 -0.1776 0.3045
H -2.7880 0.8236 -0.4544
C -1.7833 0.5503 -0.7713
H 1.7558 -3.7593 -4.8640
C 1.4173 -3.0829 -2.7273
C 1.5904 -3.4379 -3.8662
H -1.2449 1.4667 -1.0228
C -0.3848 1.5737 1.8524
C -0.1306 -1.0766 0.1066
H -0.9867 -0.3830 2.3531
H -2.3015 0.6709 1.7961
H 2.1022 -2.2324 -0.9335
H -0.1490 4.7201 1.4402
C 0.8819 1.7173 2.3163

Structure: C#CCCC(=O)N(C)Cc1ccco1

21
C6H9NO5
C -0.1137 1.4534 -0.3996
O 0.8569 -0.3185 0.8507
H 0.8863 1.8434 -0.2397
C -1.2279 -0.6409 -0.3651
H 2.6778 -2.0749 1.2004
N -1.3547 1.6550 -2.5299
O -0.9654 2.6700 -3.0849
H 2.1076 -2.6216 2.8015
H -0.8307 2.2555 -0.2387
O -0.2053 -1.5843 2.3736
C 0.8138 -1.2530 1.8264
H 2.7774 -0.9907 2.5800
O -0.6590 -0.4633 -1.6682
C -0.2770 0.8484 -1.8048
H -2.2752 -0.3361 -0.3689
C -0.4080 0.2763 0.5209
H -0.9262 0.5499 1.4353
H -1.1431 -1.6890 -0.1019
O -2.5065 1.2710 -2.4579
C 2.1837 -1.7803 2.1228
H 0.5892 0.9296 -2.4521

Structure: CC(=O)O[C@@H]1CO[C@@H]([N+](=O)[O-])C1

21
C6H9NO5
H 3.4381 0.3444 -2.0226
O 0.0294 -0.5102 3.1032
H -2.3004 -0.1023 2.2800
O -1.9100 1.1142 0.7074
H -0.9634 -0.9386 -1.5949
N -0.2627 0.3277 2.2644
O 0.6879 -0.4673 -0.4539
H -2.0663 1.1424 -1.3362
H -0.5095 1.7146 -0.6959
C -0.7328 -0.4492 -0.6534
H 3.1777 -1.0141 -0.8963
O 0.9120 0.4200 -2.5021
C 1.4137 0.0201 -1.4834
C -1.3426 -1.1284 0.5629
H -0.7053 -1.9015 0.9801
O 0.3735 1.3250 1.9915
C 2.8752 -0.0047 -1.1649
H 3.0624 0.6357 -0.3047
H -2.3139 -1.5500 0.3124
C -1.2959 0.9728 -0.5884
C -1.5671 0.0495 1.4947

Structure: CC(=O)O[C@@H]1CO[C@H]([N+](=O)[O-])C1